# Calculated deprotonation enthalpies (gas phase, 298.15 K, from a machine-learned potential, ±0.5 kcal/mol)

## NC(=O)C1CCC(C(=O)O)C1

| ion formed | atom | deprotonation enthalpy (kcal/mol) |
| --- | --- | --- |
| NC(=O)C1CCC(C(=O)[O-])C1 | O | 330.3 |
| [NH-]C(=O)C1CCC(C(=O)O)C1 | N | 338.9 |
| NC(=O)C1CC[C-](C(=O)O)C1 | C | 358.7 |
| NC(=O)[C-]1CCC(C(=O)O)C1 | C | 371.6 |

## NC(=O)C1CCC(C(F)(F)F)C1

| ion formed | atom | deprotonation enthalpy (kcal/mol) |
| --- | --- | --- |
| [NH-]C(=O)C1CCC(C(F)(F)F)C1 | N | 352.7 |
| NC(=O)[C-]1CCC(C(F)(F)F)C1 | C | 367.5 |